## Conformers of C=CC[C@@H]1C[C@@H]1C(F)F (calculated, isolated molecules, atoms numbered as in the SMILES, hydrogens last, ±0.4 kJ/mol)

conformer	shape	energy above the lowest (kJ/mol)
1	C1-C2-C3-C4 118°; C2-C3-C4-C5 154°; C5-C6-C7-F8 88°	0.0
2	C1-C2-C3-C4 -1°; C2-C3-C4-C5 150°; C5-C6-C7-F8 95°	1.2
3	C1-C2-C3-C4 6°; C2-C3-C4-C5 -87°; C5-C6-C7-F8 93°	1.5
4	C1-C2-C3-C4 -120°; C2-C3-C4-C5 148°; C5-C6-C7-F8 94°	2.0
5	C1-C2-C3-C4 -119°; C2-C3-C4-C5 -87°; C5-C6-C7-F8 -140°	3.9